Calculated enthalpies of isomers of C6H11NO (gas phase, 298.15 K, from a machine-learned potential, ±0.8 kJ/mol):

isomer	ΔH relative to the lowest isomer listed (kJ/mol)
C=C(/C=C/CN)OC	0.0
C=C(/C=C\CN)OC	12.1